Calculated conformers (gas phase, atoms numbered as in the SMILES, hydrogens last, ±0.004 eV):

CP(C)c1cnccc1NC(=O)c1ccccn1

{"conformer": "1", "shape": "C1-P2-C4-C5 51°; C8-C9-N10-C11 0°; C9-N10-C11-O12 0°; N10-C11-C13-C14 -180°; hydrogen bond N10-H···N18 2.12 Å", "delta_e_ev": 0.000}
{"conformer": "2", "shape": "C1-P2-C4-C5 -98°; C8-C9-N10-C11 8°; C9-N10-C11-O12 1°; N10-C11-C13-C14 178°; hydrogen bond N10-H···N18 2.11 Å", "delta_e_ev": 0.008}
{"conformer": "3", "shape": "C1-P2-C4-C5 126°; C8-C9-N10-C11 1°; C9-N10-C11-O12 0°; N10-C11-C13-C14 -180°; hydrogen bond N10-H···N18 2.09 Å", "delta_e_ev": 0.072}

CC(=O)CNC(=O)OCC(N)=O

{"conformer": "1", "shape": "C1-C2-C4-N5 -173°; C2-C4-N5-C6 64°; C4-N5-C6-O7 25°; N5-C6-O8-C9 177°; C6-O8-C9-C10 -85°; hydrogen bond N11-H···O3 2.20 Å", "delta_e_ev": 0.000}
{"conformer": "2", "shape": "C1-C2-C4-N5 177°; C2-C4-N5-C6 180°; C4-N5-C6-O7 0°; N5-C6-O8-C9 175°; C6-O8-C9-C10 87°; hydrogen bond N11-H···O7 2.03 Å", "delta_e_ev": 0.046}
{"conformer": "3", "shape": "C1-C2-C4-N5 -174°; C2-C4-N5-C6 -67°; C4-N5-C6-O7 167°; N5-C6-O8-C9 -179°; C6-O8-C9-C10 -85°; hydrogen bond N11-H···O3 2.05 Å", "delta_e_ev": 0.060}
{"conformer": "4", "shape": "C1-C2-C4-N5 -180°; C2-C4-N5-C6 177°; C4-N5-C6-O7 1°; N5-C6-O8-C9 180°; C6-O8-C9-C10 175°", "delta_e_ev": 0.067}
{"conformer": "5", "shape": "C1-C2-C4-N5 -177°; C2-C4-N5-C6 -175°; C4-N5-C6-O7 177°; N5-C6-O8-C9 -177°; C6-O8-C9-C10 -87°; hydrogen bond N11-H···O7 2.03 Å", "delta_e_ev": 0.089}